Calculated enthalpies of isomers (gas phase, 298.15 K):

C14H18N6O4 (±0.3 kcal/mol)

| isomer | enthalpy above the lowest of these (kcal/mol) |
| --- | --- |
| CC(C)[C@H]([C@H](O)Oc1nc(N)n[nH]1)[C@@H](O)c1ccc2onnc2c1 | 0.0 |
| CC(C)[C@@H]([C@H](O)Oc1nc(N)n[nH]1)[C@H](O)c1ccc2onnc2c1 | 0.0 |
| CC(C)[C@@H]([C@@H](O)Oc1nc(N)n[nH]1)[C@@H](O)c1ccc2onnc2c1 | 0.2 |
| CC(C)[C@@H]([C@H](O)Oc1nc(N)n[nH]1)[C@@H](O)c1ccc2onnc2c1 | 0.6 |

C7H15BO2Si (±0.5 kcal/mol)

| isomer | enthalpy above the lowest of these (kcal/mol) |
| --- | --- |
| C[Si](C)(C)/C=C/C=C/B(O)O | 0.0 |
| C[Si](C)(C)C1=C[C@@H](B(O)O)C1 | 13.3 |
| C=C[C@@H]([SiH3])C[C@@H](C=C)B(O)O | 38.4 |

C14H18O3 (±0.3 kcal/mol)

| isomer | enthalpy above the lowest of these (kcal/mol) |
| --- | --- |
| COc1ccc(/C=C/C(=O)OCC(C)C)cc1 | 0.0 |
| COc1ccc(/C=C\C(=O)OCC(C)C)cc1 | 4.9 |

C10H14N2O2S (±0.2 kcal/mol)

| isomer | enthalpy above the lowest of these (kcal/mol) |
| --- | --- |
| c1nnc(CC[C@@]23CCC[C@@H]2OCO3)s1 | 0.0 |
| c1nnc(CC[C@@]23CCC[C@H]2OCO3)s1 | 18.6 |

C13H15F3 (±0.3 kcal/mol)

| isomer | enthalpy above the lowest of these (kcal/mol) |
| --- | --- |
| FC(F)(F)[C@@H]1CCC[C@H](c2ccccc2)C1 | 0.0 |
| FC(F)(F)[C@@H]1CCC[C@@H](c2ccccc2)C1 | 2.3 |

C13H12O (±0.2 kcal/mol)

| isomer | enthalpy above the lowest of these (kcal/mol) |
| --- | --- |
| CC#C[C@H]1C=C[C@H](c2ccco2)C=C1 | 0.0 |
| CC#C[C@H]1C=C[C@@H](c2ccco2)C=C1 | 0.2 |

C12H18BN3O3 (±0.8 kcal/mol)

| isomer | enthalpy above the lowest of these (kcal/mol) |
| --- | --- |
| CC(C)(C)c1cc(CCc2cnco2)n(B(O)O)n1 | 0.0 |
| O=C(N[C@@H]1C[C@H]2CCCC[C@H]21)n1cncc1B(O)O | 6.1 |
| CO[C@@H](N)/C=C/c1ccc(N(C)/C=C/B(O)O)nc1 | 41.3 |

C4H9N3OS2 (±0.2 kcal/mol)

| isomer | enthalpy above the lowest of these (kcal/mol) |
| --- | --- |
| O/N=C\NN[C@@H]1CSCS1 | 0.0 |
| O/N=C/NN[C@@H]1CSCS1 | 1.3 |